Computed conformers (gas phase, atoms numbered as in the SMILES, hydrogens last, from a machine-learned potential, ±0.4 kJ/mol):

NCCC(=O)NCCCO

conformer,shape,ΔE (kJ/mol)
1,H11-N1-C2-C3 -161°; N1-C2-C3-C4 65°; C2-C3-C4-O5 55°; C3-C4-N6-C7 178°; C4-N6-C7-C8 -91°; hydrogen bond O10-H···O5 1.93 Å,0.0
2,H11-N1-C2-C3 168°; N1-C2-C3-C4 60°; C2-C3-C4-O5 26°; C3-C4-N6-C7 176°; C4-N6-C7-C8 -73°,12.6
3,H11-N1-C2-C3 -174°; N1-C2-C3-C4 70°; C2-C3-C4-O5 134°; C3-C4-N6-C7 173°; C4-N6-C7-C8 84°; hydrogen bond N6-H···N1 2.03 Å,15.1
4,H11-N1-C2-C3 69°; N1-C2-C3-C4 71°; C2-C3-C4-O5 138°; C3-C4-N6-C7 177°; C4-N6-C7-C8 -77°; hydrogen bond N6-H···N1 2.03 Å,15.5
5,H11-N1-C2-C3 61°; N1-C2-C3-C4 -176°; C2-C3-C4-O5 58°; C3-C4-N6-C7 177°; C4-N6-C7-C8 94°; hydrogen bond O10-H···O5 1.89 Å,16.1

O=[N+]([O-])CC(=S)OCOC(F)(F)F

conformer,shape,ΔE (kJ/mol)
1,O1-N2-C4-C5 133°; N2-C4-C5-S6 134°; C4-C5-O7-C8 -179°; C5-O7-C8-O9 79°; O7-C8-O9-C10 74°,0.0
2,O1-N2-C4-C5 167°; N2-C4-C5-S6 110°; C4-C5-O7-C8 177°; C5-O7-C8-O9 -178°; O7-C8-O9-C10 -89°,1.2
3,O1-N2-C4-C5 31°; N2-C4-C5-S6 -122°; C4-C5-O7-C8 -177°; C5-O7-C8-O9 176°; O7-C8-O9-C10 91°,1.4
4,O1-N2-C4-C5 161°; N2-C4-C5-S6 116°; C4-C5-O7-C8 175°; C5-O7-C8-O9 -178°; O7-C8-O9-C10 91°,1.4
5,O1-N2-C4-C5 130°; N2-C4-C5-S6 132°; C4-C5-O7-C8 178°; C5-O7-C8-O9 -75°; O7-C8-O9-C10 -83°,1.5

C#C[C@@H]1C[C@@H](Cl)C[C@@](N)(NC(C)=O)C[C@@H]1OC(F)(F)F

conformer,shape,ΔE (kJ/mol)
1,C7-C8-N9-H28 66°; C7-C8-N10-C11 -66°; C8-N10-C11-C12 -176°; C14-C15-O16-C17 101°; C15-O16-C17-F18 -56°; hydrogen bond N9-H···O13 2.26 Å,0.0
2,C7-C8-N9-H28 -79°; C7-C8-N10-C11 60°; C8-N10-C11-C12 173°; C14-C15-O16-C17 102°; C15-O16-C17-F18 61°,5.3
3,C7-C8-N9-H28 -171°; C7-C8-N10-C11 -68°; C8-N10-C11-C12 177°; C14-C15-O16-C17 99°; C15-O16-C17-F18 -59°; hydrogen bond N9-H···O13 2.17 Å,8.5
4,C7-C8-N9-H28 178°; C7-C8-N10-C11 -61°; C8-N10-C11-C12 170°; C14-C15-O16-C17 95°; C15-O16-C17-F18 68°; hydrogen bond N9-H···O13 2.19 Å,9.4
5,C7-C8-N9-H28 179°; C7-C8-N10-C11 -63°; C8-N10-C11-C12 175°; C14-C15-O16-C17 95°; C15-O16-C17-F18 -172°; hydrogen bond N9-H···O13 2.18 Å,9.6

C#C[C@@H]1C[C@@H](Cl)C[C@](N)(NC(C)=O)C[C@H]1OC(F)(F)F

conformer,shape,ΔE (kJ/mol)
1,C7-C8-N9-H28 48°; C7-C8-N10-C11 -56°; C8-N10-C11-C12 175°; C14-C15-O16-C17 -103°; C15-O16-C17-F18 59°,0.0
2,C7-C8-N9-H28 -58°; C7-C8-N10-C11 64°; C8-N10-C11-C12 169°; C14-C15-O16-C17 -101°; C15-O16-C17-F18 -62°,0.9
3,C7-C8-N9-H28 179°; C7-C8-N10-C11 -65°; C8-N10-C11-C12 -178°; C14-C15-O16-C17 -100°; C15-O16-C17-F18 -62°,5.0
4,C7-C8-N9-H28 64°; C7-C8-N10-C11 170°; C8-N10-C11-C12 -177°; C14-C15-O16-C17 -103°; C15-O16-C17-F18 177°; hydrogen bond N9-H···O13 2.22 Å,5.7

C#C[C@@H]1C[C@H](Cl)C[C@@](N)(NC(C)=O)C[C@@H]1OC(F)(F)F

conformer,shape,ΔE (kJ/mol)
1,C7-C8-N9-H28 20°; C7-C8-N10-C11 59°; C8-N10-C11-C12 175°; C14-C15-O16-C17 101°; C15-O16-C17-F18 -58°; hydrogen bond N9-H···O16 2.19 Å,0.0
2,C7-C8-N9-H28 -177°; C7-C8-N10-C11 -66°; C8-N10-C11-C12 -176°; C14-C15-O16-C17 109°; C15-O16-C17-F18 -177°; hydrogen bond N9-H···O13 2.28 Å,0.7
3,C7-C8-N9-H28 -177°; C7-C8-N10-C11 -67°; C8-N10-C11-C12 -174°; C14-C15-O16-C17 109°; C15-O16-C17-F18 64°; hydrogen bond N9-H···O13 2.27 Å,0.7
4,C7-C8-N9-H28 -65°; C7-C8-N10-C11 -172°; C8-N10-C11-C12 168°; C14-C15-O16-C17 101°; C15-O16-C17-F18 -177°,2.6
5,C7-C8-N9-H28 45°; C7-C8-N10-C11 53°; C8-N10-C11-C12 171°; C14-C15-O16-C17 102°; C15-O16-C17-F18 64°,2.7

c1cnc2c(n1)CCCC[C@@H]2OC1C[C@H]2CCC[C@@H]2C1

conformer,shape,ΔE (kJ/mol)
1,C10-C11-O12-C13 163°; C11-O12-C13-C14 -80°,0.0
2,C10-C11-O12-C13 75°; C11-O12-C13-C14 -174°,6.9
3,C10-C11-O12-C13 164°; C11-O12-C13-C14 -83°,11.4